Computed bonds broken and formed (gas phase, 298.15 K, bond dissociation enthalpies in kcal/mol, machine-learned potential, ±0.5 kcal/mol)

C#CCC#CCN + Br -> C#CBr + CC#CCN
Broken: C-C in C#CCC#CCN 110.7, Br-H in Br 87.2
Formed: C-Br in C#CBr 95.3, C-H in CC#CCN 90.9
ΔH = 197.9 - 186.2 = 11.7 kcal/mol